Molecules relaxed and distorted: calculated positions (bohr); atoms in the order of the SMILES, hydrogens last

# O=C(NCF)Nc1ccco1

Relaxed:
18
positions
O -0.133 4.486 3.282
C -0.006 2.648 1.930
N 1.239 2.613 -0.353
C 2.878 4.619 -0.993
F 5.298 4.218 -0.045
N -1.153 0.386 2.583
C -1.398 -1.683 1.001
C 0.168 -3.648 0.482
C -1.093 -5.145 -1.386
C -3.327 -3.977 -1.836
O -3.552 -1.850 -0.419
H 1.491 0.934 -1.208
H 3.061 4.753 -3.032
H 2.165 6.353 -0.165
H -2.283 0.537 4.105
H 1.975 -3.976 1.351
H -0.435 -6.863 -2.248
H -4.896 -4.405 -3.049

0.0377 hartree higher:
18
positions
O -0.160 4.399 3.317
C 0.083 2.634 2.000
N 1.183 2.486 -0.376
C 2.857 4.559 -1.045
F 5.307 4.224 -0.117
N -1.299 0.432 2.588
C -1.448 -1.678 0.990
C 0.336 -3.681 0.534
C -0.984 -5.107 -1.447
C -3.279 -3.959 -1.900
O -3.580 -1.928 -0.364
H 1.435 0.967 -1.298
H 3.019 4.848 -3.055
H 2.150 6.445 -0.187
H -2.337 0.420 4.078
H 1.987 -3.825 1.431
H -0.458 -6.837 -2.146
H -4.802 -4.506 -2.982

# C=C(/C=C\P(C)C)c1ccco1

Relaxed:
25
positions
C -0.233 -2.905 3.080
C 1.209 -1.197 1.879
C 2.189 -1.632 -0.697
C 0.829 -2.362 -2.707
P -2.556 -2.936 -2.916
C -3.828 0.100 -1.799
C -2.888 -2.419 -6.336
C 1.965 1.163 3.059
C 3.228 3.216 2.149
C 3.380 4.989 4.181
C 2.197 3.883 6.166
O 1.325 1.555 5.524
H -0.730 -4.661 2.166
H -0.911 -2.562 4.975
H 4.204 -1.331 -0.939
H 1.866 -2.716 -4.445
H -5.833 0.164 -2.262
H -3.628 0.250 0.240
H -2.871 1.690 -2.693
H -2.068 -0.624 -6.930
H -4.888 -2.439 -6.825
H -1.972 -3.952 -7.358
H 3.938 3.434 0.257
H 4.246 6.826 4.167
H 1.833 4.470 8.075

0.0225 hartree higher:
25
positions
C -0.275 -2.918 3.036
C 1.185 -1.142 1.906
C 2.230 -1.629 -0.646
C 0.795 -2.402 -2.698
P -2.533 -2.887 -2.932
C -3.867 0.063 -1.819
C -2.890 -2.470 -6.362
C 1.935 1.169 3.060
C 3.197 3.212 2.149
C 3.318 4.908 4.272
C 2.170 3.885 6.136
O 1.370 1.600 5.509
H -0.708 -4.649 2.233
H -0.876 -2.570 5.005
H 4.183 -1.356 -0.921
H 1.836 -2.717 -4.437
H -5.824 0.177 -2.258
H -3.615 0.268 0.266
H -2.841 1.739 -2.718
H -2.171 -0.571 -6.917
H -4.962 -2.463 -6.869
H -1.958 -3.986 -7.360
H 3.925 3.415 0.295
H 4.249 6.822 4.216
H 1.808 4.502 8.065

# CC(=O)O/C=C/C=C/C=C\CN

0.0138 hartree higher:
25
positions
C -10.865 -0.099 1.851
C -8.626 -1.690 1.076
O -8.630 -3.929 0.639
O -6.477 -0.251 1.036
C -4.272 -1.471 0.280
C -2.156 -0.222 0.181
C 0.223 -1.417 -0.514
C 2.440 -0.115 -0.722
C 4.753 -1.438 -1.458
C 7.036 -0.292 -1.771
C 7.721 2.416 -1.490
N 9.771 2.668 0.417
H -11.111 1.420 0.542
H -10.491 0.756 3.724
H -12.561 -1.283 1.926
H -4.484 -3.530 -0.015
H -2.120 1.793 0.585
H 0.190 -3.398 -0.896
H 2.425 1.940 -0.328
H 4.576 -3.400 -1.734
H 8.538 -1.551 -2.224
H 8.416 3.123 -3.138
H 6.046 3.465 -0.937
H 10.361 4.392 0.565
H 9.125 2.092 2.199

Relaxed:
25
positions
C -10.832 -0.100 1.887
C -8.628 -1.695 1.116
O -8.684 -3.909 0.632
O -6.484 -0.272 1.032
C -4.289 -1.489 0.345
C -2.133 -0.181 0.183
C 0.217 -1.372 -0.525
C 2.433 -0.134 -0.739
C 4.758 -1.397 -1.443
C 7.048 -0.336 -1.735
C 7.708 2.390 -1.396
N 9.770 2.608 0.439
H -11.078 1.433 0.541
H -10.467 0.736 3.730
H -12.515 -1.264 1.955
H -4.475 -3.486 -0.026
H -2.146 1.823 0.592
H 0.167 -3.387 -0.909
H 2.472 1.878 -0.362
H 4.598 -3.415 -1.758
H 8.624 -1.542 -2.231
H 8.408 3.130 -3.190
H 6.035 3.496 -0.900
H 10.333 4.426 0.595
H 9.164 2.055 2.165

# C=CCC(CC(=O)OC)(OC)OC

0.0838 hartree higher:
29
positions
C 5.362 -0.154 -3.610
C 2.922 -0.459 -2.824
C 2.020 -1.103 -0.362
C 0.339 0.848 0.941
C -2.111 1.584 -0.688
C -3.737 -0.576 -0.827
O -5.618 -1.099 0.675
O -3.423 -2.057 -2.856
C -4.967 -4.347 -3.206
O -0.166 -0.081 3.414
C -1.846 1.422 4.899
O 1.523 3.232 0.989
C 4.010 3.371 2.455
H 6.785 -0.634 -2.143
H 5.972 0.092 -5.484
H 1.661 -0.107 -4.414
H 3.540 -1.507 0.898
H 0.795 -2.823 -0.382
H -1.516 2.133 -2.332
H -3.087 3.110 0.413
H -4.590 -5.608 -1.577
H -6.798 -3.823 -3.350
H -4.099 -5.348 -4.885
H -1.543 0.565 6.819
H -1.078 3.368 4.951
H -3.785 1.126 4.319
H 4.270 5.141 2.656
H 5.383 2.371 1.299
H 3.816 2.098 4.329

Relaxed:
29
positions
C 5.344 -0.333 -3.556
C 2.912 -0.472 -2.923
C 1.994 -1.154 -0.339
C 0.342 0.859 0.918
C -2.069 1.481 -0.573
C -3.835 -0.730 -0.804
O -5.523 -1.220 0.641
O -3.304 -2.139 -2.852
C -4.872 -4.324 -3.144
O -0.176 -0.152 3.317
C -1.741 1.347 4.905
O 1.545 3.229 1.091
C 3.892 3.227 2.383
H 6.821 -0.694 -2.188
H 5.925 0.128 -5.458
H 1.489 -0.126 -4.354
H 3.584 -1.534 0.913
H 0.875 -2.882 -0.419
H -1.519 2.153 -2.434
H -3.049 2.998 0.406
H -4.618 -5.598 -1.554
H -6.848 -3.774 -3.254
H -4.264 -5.208 -4.889
H -1.543 0.571 6.794
H -1.125 3.315 4.906
H -3.714 1.224 4.327
H 4.335 5.194 2.765
H 5.387 2.416 1.221
H 3.762 2.195 4.161

# N#Cc1ccc(C/C(S)=N\O)cc1

Relaxed:
21
positions
N -3.608 8.268 3.888
C -2.640 6.424 3.210
C -1.443 4.145 2.364
C -1.354 2.041 3.945
C -0.194 -0.159 3.107
C 0.883 -0.282 0.709
C 2.091 -2.693 -0.220
C 0.395 -4.045 -2.064
S -1.967 -5.931 -0.696
N 0.500 -3.911 -4.472
O 2.453 -2.275 -5.268
C 0.783 1.835 -0.861
C -0.369 4.043 -0.045
H -2.187 2.132 5.807
H -0.129 -1.793 4.333
H 3.873 -2.292 -1.161
H 2.459 -3.945 1.373
H -3.082 -6.518 -2.888
H 2.378 -2.467 -7.070
H 1.602 1.736 -2.729
H -0.445 5.686 -1.254

0.0720 hartree higher:
21
positions
N -3.569 8.224 3.966
C -2.573 6.535 3.115
C -1.319 4.133 2.209
C -1.264 2.045 3.972
C -0.222 -0.283 3.099
C 0.924 -0.270 0.877
C 2.035 -2.518 -0.029
C 0.330 -4.197 -2.109
S -1.841 -5.944 -0.673
N 0.566 -3.882 -4.370
O 2.495 -2.499 -5.144
C 0.773 1.771 -0.875
C -0.350 4.074 -0.231
H -2.128 2.163 5.740
H -0.120 -1.779 4.321
H 3.838 -2.141 -1.237
H 2.483 -3.801 1.377
H -3.086 -6.631 -2.931
H 2.370 -2.452 -6.938
H 1.642 1.654 -2.722
H -0.555 5.606 -1.272

# C[S@@](=O)C[C@H](Cc1ccccc1)N=O

0.1053 hartree higher:
27
positions
C 0.007 -5.844 3.836
S 1.924 -3.102 3.288
O 4.602 -3.912 3.489
C 1.262 -2.873 -0.055
C 3.083 -1.007 -1.224
C 2.782 1.746 -0.348
C 0.129 2.738 -0.615
C -1.674 3.063 0.927
C -3.932 3.762 1.230
C -4.844 4.477 -1.127
C -3.272 4.332 -3.228
C -0.802 3.471 -2.972
N 2.988 -0.977 -4.048
O 1.461 -2.395 -4.969
H 0.699 -7.375 2.651
H 0.207 -6.329 5.821
H -1.956 -5.395 3.408
H -0.699 -2.289 -0.296
H 1.527 -4.747 -0.868
H 5.027 -1.584 -0.817
H 3.379 1.856 1.621
H 4.094 2.891 -1.449
H -0.753 2.350 3.319
H -5.136 3.887 2.876
H -6.761 5.153 -1.324
H -3.963 4.897 -5.066
H 0.414 3.377 -4.614

Relaxed:
27
positions
C 0.007 -5.844 3.836
S 1.924 -3.102 3.288
O 4.602 -3.912 3.489
C 1.262 -2.873 -0.055
C 3.083 -1.007 -1.224
C 2.782 1.746 -0.348
C 0.129 2.738 -0.615
C -1.461 2.898 1.480
C -3.932 3.762 1.230
C -4.844 4.477 -1.127
C -3.272 4.332 -3.228
C -0.802 3.471 -2.972
N 2.988 -0.977 -4.048
O 1.461 -2.395 -4.969
H 0.699 -7.375 2.651
H 0.207 -6.329 5.821
H -1.956 -5.395 3.408
H -0.699 -2.289 -0.296
H 1.527 -4.747 -0.868
H 5.027 -1.584 -0.817
H 3.379 1.856 1.621
H 4.094 2.891 -1.449
H -0.753 2.350 3.319
H -5.136 3.887 2.876
H -6.761 5.153 -1.324
H -3.963 4.897 -5.066
H 0.414 3.377 -4.614